**Calculated electron affinities of radicals (gas phase, 298.15 K, ±0.5 kcal/mol)**

| radical | anion | electron affinity (kcal/mol) |
| --- | --- | --- |
| C=CC1CC([NH])CO1 | C=CC1CC([NH-])CO1 | 26.4 |
| NC(=O)[CH]C(CCO)=NO | NC(=O)[CH-]C(CCO)=NO | 47.1 |
| C=CCNC(=O)[CH]OS(C)(=O)=O | C=CCNC(=O)[CH-]OS(C)(=O)=O | 49.6 |
| NC(=O)CC(CC[O])=NO | NC(=O)CC(CC[O-])=NO | 54.2 |
| NC(=O)CC(CCO)=N[O] | NC(=O)CC(CCO)=N[O-] | 60.2 |
| [CH2]S(=O)(=O)OCC(=O)NCC=C | C=CCNC(=O)COS([CH2-])(=O)=O | 67.7 |
| [NH]C(=O)CC(CCO)=NO | [NH-]C(=O)CC(CCO)=NO | 78.5 |
| C=CC[N]C(=O)COS(C)(=O)=O | C=CC[N-]C(=O)COS(C)(=O)=O | 81.1 |